Conformers, computed (isolated molecules, atoms numbered as in the SMILES, hydrogens last, machine-learned potential, ±0.004 eV):

**O=C(N[C@@H]1CC[C@@H]2CCC[C@@H]2C1)[C@H]1Cc2scnc21**

conformer: shape | ΔE (eV)
1: O1-C2-N3-C4 -3°; C2-N3-C4-C5 -80°; O1-C2-C13-C14 50°; N3 on C4 equatorial; C8 on C7 axial; C10 on C11 equatorial | 0.000
2: O1-C2-N3-C4 4°; C2-N3-C4-C5 -158°; O1-C2-C13-C14 55°; N3 on C4 equatorial; C8 on C7 axial; C10 on C11 equatorial | 0.003
3: O1-C2-N3-C4 176°; C2-N3-C4-C5 -93°; O1-C2-C13-C14 9°; N3 on C4 equatorial; C8 on C7 axial; C10 on C11 equatorial | 0.121
4: O1-C2-N3-C4 1°; C2-N3-C4-C5 -158°; O1-C2-C13-C14 50° | 0.134

**O=C(N[C@@H]1CC[C@@H]2CCC[C@H]2C1)[C@H]1Cc2scnc21**

1: O1-C2-N3-C4 -2°; C2-N3-C4-C5 -80°; O1-C2-C13-C14 50° | 0.000
2: O1-C2-N3-C4 -2°; C2-N3-C4-C5 -78°; O1-C2-C13-C14 53° | 0.000
3: O1-C2-N3-C4 3°; C2-N3-C4-C5 -155°; O1-C2-C13-C14 55° | 0.025
4: O1-C2-N3-C4 1°; C2-N3-C4-C5 63°; O1-C2-C13-C14 59° | 0.075

**COc1ccc(-c2ccc(C(C)=O)cc2)cc1**

1: C1-O2-C3-C4 1°; C5-C6-C7-C8 -36°; C9-C10-C11-C12 -179° | 0.000
2: C1-O2-C3-C4 0°; C5-C6-C7-C8 -142°; C9-C10-C11-C12 -179° | 0.001
3: C1-O2-C3-C4 -179°; C5-C6-C7-C8 87°; C9-C10-C11-C12 -179° | 0.111